Conformers (calculated, isolated molecules, atoms numbered as in the SMILES, hydrogens last, from a machine-learned potential, ±0.1 kcal/mol)

O=C(Nc1nnsn1)N[C@H]1CCCCC[C@H](/C=N\O)C1:

conformer: shape, energy above the lowest (kcal/mol)
1: O1-C2-N3-C4 -179°; C2-N3-C4-N5 0°; O1-C2-N9-C10 -5°; C2-N9-C10-C11 158°; C15-C16-C17-N18 124°; hydrogen bond N9-H···N5 2.03 Å, 0.00
2: O1-C2-N3-C4 -178°; C2-N3-C4-N5 178°; O1-C2-N9-C10 -1°; C2-N9-C10-C11 155°; C15-C16-C17-N18 76°; hydrogen bond N9-H···N8 2.01 Å, 0.40
3: O1-C2-N3-C4 179°; C2-N3-C4-N5 1°; O1-C2-N9-C10 -1°; C2-N9-C10-C11 -64°; C15-C16-C17-N18 73°; hydrogen bond N9-H···N5 1.97 Å, 2.00
4: O1-C2-N3-C4 179°; C2-N3-C4-N5 2°; O1-C2-N9-C10 1°; C2-N9-C10-C11 151°; C15-C16-C17-N18 -55°; hydrogen bond N9-H···N5 1.97 Å, 3.30
5: O1-C2-N3-C4 179°; C2-N3-C4-N5 2°; O1-C2-N9-C10 2°; C2-N9-C10-C11 -60°; C15-C16-C17-N18 74°; hydrogen bond N9-H···N5 1.97 Å, 3.58

O=C(Nc1nnsn1)N[C@H]1CCCCC[C@@H](/C=N/O)C1:

1: O1-C2-N3-C4 178°; C2-N3-C4-N5 180°; O1-C2-N9-C10 -4°; C2-N9-C10-C11 150°; C15-C16-C17-N18 -113°; hydrogen bond N9-H···N8 2.00 Å, 0.00
2: O1-C2-N3-C4 180°; C2-N3-C4-N5 -180°; O1-C2-N9-C10 -3°; C2-N9-C10-C11 -68°; C15-C16-C17-N18 -112°; hydrogen bond N9-H···N8 2.01 Å, 1.71
3: O1-C2-N3-C4 -180°; C2-N3-C4-N5 179°; O1-C2-N9-C10 -3°; C2-N9-C10-C11 155°; C15-C16-C17-N18 -115°; hydrogen bond N9-H···N8 2.02 Å, 2.42
4: O1-C2-N3-C4 178°; C2-N3-C4-N5 2°; O1-C2-N9-C10 -4°; C2-N9-C10-C11 -69°; C15-C16-C17-N18 -8°; hydrogen bond N9-H···N5 1.98 Å, 2.71
5: O1-C2-N3-C4 176°; C2-N3-C4-N5 3°; O1-C2-N9-C10 -2°; C2-N9-C10-C11 -81°; C15-C16-C17-N18 4°; hydrogen bond N9-H···N5 1.96 Å, 3.10